Computed geometry and vibrations of FC/N=C/c1ccc(Cl)cc1, C8H7ClFN (gas phase, Å, at the energy minimum):

18
FC/N=C/c1ccc(Cl)cc1 C8H7ClFN
F 0.507 -3.754 -1.174
C -0.522 -3.009 -1.735
N -0.620 -1.677 -1.249
C 0.208 -1.269 -0.375
C 0.150 0.096 0.164
C -0.816 1.011 -0.264
C -0.850 2.292 0.262
C 0.089 2.659 1.222
Cl 0.045 4.257 1.881
C 1.057 1.768 1.661
C 1.081 0.486 1.125
H -0.351 -2.980 -2.810
H -1.453 -3.531 -1.519
H 0.996 -1.912 0.015
H -1.535 0.702 -1.009
H -1.592 3.007 -0.060
H 1.776 2.075 2.406
H 1.831 -0.219 1.458

Frequencies (harmonic, cm-1): 58, 65, 102, 183, 210, 237, 288, 364, 375, 418, 492, 513, 601, 641, 723, 734, 839, 850, 879, 961, 986, 997, 1021, 1034, 1068, 1111, 1118, 1122, 1189, 1253, 1292, 1311, 1326, 1396, 1419, 1438, 1505, 1531, 1618, 1645, 1711, 3068, 3094, 3122, 3180, 3204, 3215, 3217
Zero-point energy: 351 kJ/mol
Entropy at 298.15 K (vibrations below 60 cm^-1 counted as 60): 415.6 J/(mol K)
Rotational constants (GHz): 4.289, 0.339, 0.315